# Computed bond lengths and angles (isolated molecules, atoms numbered as in the SMILES, hydrogens last)

## COc1c(/C(=N\O)C(N)=O)cnc2nonc12

| bond | length (Å) |
| --- | --- |
| C1-O2 | 1.437 |
| O2-C3 | 1.334 |
| C3:C4 | 1.370 |
| C4-C5 | 1.473 |
| C5=N6 | 1.281 |
| N6-O7 | 1.387 |
| C5-C8 | 1.511 |
| C8-N9 | 1.350 |
| C8=O10 | 1.216 |
| C4:C11 | 1.441 |
| C11:N12 | 1.304 |
| N12:C13 | 1.361 |
| C13:N14 | 1.318 |
| N14:O15 | 1.359 |
| O15:N16 | 1.368 |
| N16:C17 | 1.315 |
| C17:C3 | 1.432 |
| C17:C13 | 1.425 |

| angle | value (degrees) |
| --- | --- |
| C1-O2-C3 | 117.0 |
| O2-C3-C4 | 119.7 |
| O2-C3-C17 | 125.2 |
| C4-C3-C17 | 114.9 |
| C3-C4-C5 | 119.0 |
| C3-C4-C11 | 120.9 |
| C5-C4-C11 | 120.1 |
| C4-C5-N6 | 126.1 |
| C4-C5-C8 | 117.9 |
| N6-C5-C8 | 115.9 |
| C5-N6-O7 | 112.5 |
| C5-C8-N9 | 115.1 |
| C5-C8-O10 | 120.6 |
| N9-C8-O10 | 124.2 |

## COc1c(C(=O)O)ccc(/C=N/O)c1/N=C/Oc1ncsn1

| bond | length (Å) |
| --- | --- |
| C1-O2 | 1.439 |
| O2-C3 | 1.384 |
| C3:C4 | 1.395 |
| C4-C5 | 1.504 |
| C5=O6 | 1.201 |
| C5-O7 | 1.339 |
| C4:C8 | 1.398 |
| C8:C9 | 1.380 |
| C9:C10 | 1.399 |
| C10-C11 | 1.464 |
| C11=N12 | 1.278 |
| N12-O13 | 1.394 |
| C10:C14 | 1.399 |
| C14-N15 | 1.411 |
| N15=C16 | 1.260 |
| C16-O17 | 1.360 |
| O17-C18 | 1.351 |
| C18:N19 | 1.361 |
| N19:C20 | 1.310 |
| C20:S21 | 1.699 |
| S21:N22 | 1.643 |
| C14:C3 | 1.402 |
| N22:C18 | 1.307 |

| angle | value (degrees) |
| --- | --- |
| C1-O2-C3 | 112.5 |
| O2-C3-C4 | 120.4 |
| O2-C3-C14 | 118.6 |
| C4-C3-C14 | 121.0 |
| C3-C4-C5 | 124.6 |
| C3-C4-C8 | 118.6 |
| C5-C4-C8 | 116.8 |
| C4-C5-O6 | 121.7 |
| C4-C5-O7 | 117.2 |
| O6-C5-O7 | 121.1 |
| C4-C8-C9 | 120.9 |
| C8-C9-C10 | 120.7 |
| C9-C10-C11 | 121.8 |
| C9-C10-C14 | 119.3 |

## COc1c(C(=O)O)ccc(/C=N/O)c1/N=C\Oc1ncsn1

| bond | length (Å) |
| --- | --- |
| C1-O2 | 1.438 |
| O2-C3 | 1.383 |
| C3:C4 | 1.393 |
| C4-C5 | 1.503 |
| C5=O6 | 1.202 |
| C5-O7 | 1.339 |
| C4:C8 | 1.399 |
| C8:C9 | 1.379 |
| C9:C10 | 1.400 |
| C10-C11 | 1.463 |
| C11=N12 | 1.278 |
| N12-O13 | 1.395 |
| C10:C14 | 1.397 |
| C14-N15 | 1.414 |
| N15=C16 | 1.260 |
| C16-O17 | 1.366 |
| O17-C18 | 1.350 |
| C18:N19 | 1.359 |
| N19:C20 | 1.307 |
| C20:S21 | 1.704 |
| S21:N22 | 1.647 |
| C14:C3 | 1.401 |
| N22:C18 | 1.308 |

| angle | value (degrees) |
| --- | --- |
| C1-O2-C3 | 112.5 |
| O2-C3-C4 | 120.7 |
| O2-C3-C14 | 118.4 |
| C4-C3-C14 | 120.9 |
| C3-C4-C5 | 124.5 |
| C3-C4-C8 | 118.6 |
| C5-C4-C8 | 116.9 |
| C4-C5-O6 | 121.8 |
| C4-C5-O7 | 117.1 |
| O6-C5-O7 | 121.1 |
| C4-C8-C9 | 120.9 |
| C8-C9-C10 | 120.6 |
| C9-C10-C11 | 121.8 |
| C9-C10-C14 | 119.1 |

## COc1c(C(C)C)nc(N(C)C)nc1[C@@H](CO)[Si](C)(C)CNN

| bond | length (Å) |
| --- | --- |
| C1-O2 | 1.423 |
| O2-C3 | 1.378 |
| C3:C4 | 1.393 |
| C4-C5 | 1.507 |
| C5-C6 | 1.528 |
| C5-C7 | 1.526 |
| C4:N8 | 1.334 |
| N8:C9 | 1.339 |
| C9-N10 | 1.364 |
| N10-C11 | 1.449 |
| N10-C12 | 1.449 |
| C9:N13 | 1.344 |
| N13:C14 | 1.339 |
| C14-C15 | 1.492 |
| C15-C16 | 1.529 |
| C16-O17 | 1.419 |
| C15-Si18 | 1.908 |
| Si18-C19 | 1.868 |
| Si18-C20 | 1.864 |
| Si18-C21 | 1.883 |
| C21-N22 | 1.460 |
| N22-N23 | 1.431 |
| C14:C3 | 1.396 |

| angle | value (degrees) |
| --- | --- |
| C1-O2-C3 | 112.5 |
| O2-C3-C4 | 121.5 |
| O2-C3-C14 | 120.3 |
| C4-C3-C14 | 118.1 |
| C3-C4-C5 | 122.1 |
| C3-C4-N8 | 121.2 |
| C5-C4-N8 | 116.7 |
| C4-C5-C6 | 109.6 |
| C4-C5-C7 | 110.5 |
| C6-C5-C7 | 110.8 |
| C4-N8-C9 | 117.1 |
| N8-C9-N10 | 117.6 |
| N8-C9-N13 | 125.6 |
| N10-C9-N13 | 116.7 |

## COc1c(C(F)(F)F)n(CCO)c2ccccc12

| bond | length (Å) |
| --- | --- |
| C1-O2 | 1.426 |
| O2-C3 | 1.357 |
| C3:C4 | 1.374 |
| C4-C5 | 1.485 |
| C5-F6 | 1.326 |
| C5-F7 | 1.347 |
| C5-F8 | 1.346 |
| C4:N9 | 1.388 |
| N9-C10 | 1.453 |
| C10-C11 | 1.520 |
| C11-O12 | 1.415 |
| N9:C13 | 1.376 |
| C13:C14 | 1.401 |
| C14:C15 | 1.382 |
| C15:C16 | 1.409 |
| C16:C17 | 1.380 |
| C17:C18 | 1.402 |
| C18:C3 | 1.427 |
| C18:C13 | 1.409 |

| angle | value (degrees) |
| --- | --- |
| C1-O2-C3 | 112.8 |
| O2-C3-C4 | 127.3 |
| O2-C3-C18 | 125.5 |
| C4-C3-C18 | 107.2 |
| C3-C4-C5 | 128.7 |
| C3-C4-N9 | 109.7 |
| C5-C4-N9 | 121.5 |
| C4-C5-F6 | 111.7 |
| C4-C5-F7 | 111.8 |
| C4-C5-F8 | 112.4 |
| F6-C5-F7 | 107.3 |
| F6-C5-F8 | 107.5 |
| F7-C5-F8 | 105.8 |
| C4-N9-C10 | 127.0 |

## COc1c(C(F)F)ccc(CSc2ccno2)c1O

| bond | length (Å) |
| --- | --- |
| C1-O2 | 1.436 |
| O2-C3 | 1.378 |
| C3:C4 | 1.391 |
| C4-C5 | 1.497 |
| C5-F6 | 1.354 |
| C5-F7 | 1.369 |
| C4:C8 | 1.391 |
| C8:C9 | 1.389 |
| C9:C10 | 1.394 |
| C10-C11 | 1.493 |
| C11-S12 | 1.830 |
| S12-C13 | 1.735 |
| C13:C14 | 1.358 |
| C14:C15 | 1.417 |
| C15:N16 | 1.308 |
| N16:O17 | 1.395 |
| C10:C18 | 1.394 |
| C18-O19 | 1.358 |
| C18:C3 | 1.393 |
| O17:C13 | 1.349 |

| angle | value (degrees) |
| --- | --- |
| C1-O2-C3 | 112.6 |
| O2-C3-C4 | 121.9 |
| O2-C3-C18 | 117.5 |
| C4-C3-C18 | 120.6 |
| C3-C4-C5 | 118.9 |
| C3-C4-C8 | 119.3 |
| C5-C4-C8 | 121.8 |
| C4-C5-F6 | 110.9 |
| C4-C5-F7 | 110.3 |
| F6-C5-F7 | 106.5 |
| C4-C8-C9 | 119.9 |
| C8-C9-C10 | 121.3 |
| C9-C10-C11 | 121.7 |
| C9-C10-C18 | 118.5 |